Reaction thermochemistry (calculated, gas phase, 298.15 K, from a machine-learned potential, ±0.6 kcal/mol):

reaction: heat of reaction (kcal/mol)
- CN(C)C1CC1C=C[SiH3] + BrBr (bromine) ⇌ CN(C)C1CC1C(Br)C([SiH3])Br: -26.2
- COC(=O)C=CC1CC1 + O (water) ⇌ COC(=O)C(O)CC1CC1: -9.0
- COC1CC1C=CN + Cl (hydrogen chloride) ⇌ COC1CC1CC(N)Cl: -15.3
- COC1CC1C=Cc1ccc(Cl)cc1 + Br (hydrogen bromide) ⇌ COC1CC1CC(Br)c1ccc(Cl)cc1: -13.8
- COC=CC1CC1CC#N + [H][H] (hydrogen) ⇌ COCCC1CC1CC#N: -26.3
- COC=CC1CC1CF + Cl (hydrogen chloride) ⇌ COCC(Cl)C1CC1CF: -11.9
- COC=CC1CC1c1ccccc1 + Cl (hydrogen chloride) ⇌ COCC(Cl)C1CC1c1ccccc1: -12.3
- COCC1CC1C=CBr + [H][H] (hydrogen) ⇌ COCCC(C)C=CBr: -34.0